# Calculated proton affinities (gas phase, 298.15 K, from a machine-learned potential, ±0.5 kcal/mol)

## CNC(OC(=O)c1cccnc1)c1nnsc1OCN

ion formed	atom	proton affinity (kcal/mol)
C[NH2+]C(OC(=O)c1cccnc1)c1nnsc1OCN	N	227.5
CNC(OC(=O)c1ccc[nH+]c1)c1nnsc1OCN	N	226.2
CNC(OC(=O)c1cccnc1)c1[nH+]nsc1OCN	N	222.6
CNC(OC(=O)c1cccnc1)c1n[nH+]sc1OCN	N	222.5
CNC(OC(=O)c1cccnc1)c1nnsc1OC[NH3+]	N	217.4

## O=C(O)CC(=O)CCl

ion formed	atom	proton affinity (kcal/mol)
O=C(CCl)CC(O)=[OH+]	O	197.7
O=C(O)CC(=[OH+])CCl	O	196.8

## ClCc1cccc(CC2CO2)c1

ion formed	atom	proton affinity (kcal/mol)
ClCc1cccc(CC2C[OH+]2)c1	O	200.9